Calculated binding of pairs of molecules (gas phase, best geometry found, against the relaxed molecules far apart, ±0.1 kcal/mol)

pair: energy gained on contact (kcal/mol) | closest contact
- PCCl with CC: 1.8 | H···H 2.31 Å
- CS with CCCC: 2.0 | H···H 2.33 Å
- NCCCN=O with COC=O: 4.9 | H···O 2.44 Å
- CO[C@@H](C)O with CF: 5.2 | H···F 1.99 Å
- COC with ClC(Cl)Cl: 5.3 | O···H 2.13 Å
- CO with Cl: 6.4 | O···H 1.82 Å
- [Br-] with [SiH4]: 6.5 | Br···H 3.21 Å
- C=C(O)CCC with CN: 9.8 | H···N 1.84 Å
- OCC[SiH2]C[SiH3] with OC=O: 10.2 | O···H 1.73 Å
- CS/C=N/N with NC=O: 10.5 | N···H 2.00 Å
- O=S(=O)(O)C[SiH3] with C=O: 11.6 | H···O 1.70 Å
- [Br-] with CC#N: 12.8 | Br···H 2.99 Å